# C56 fullerenes with a closed shell (from a machine-learned potential, ±17 kJ/mol), calculated

| cage | pairs of pentagons that share an edge | roundness (shortest over longest axis) | energy above the lowest C56 cage with a closed shell (kJ/mol) |
| --- | --- | --- | --- |
| C56 no. 889 | 6 | 0.84 | 212 |
| C56 no. 735 | 7 | 0.83 | 270 |
| C56 no. 773 | 6 | 0.75 | 283 |
| C56 no. 882 | 7 | 0.81 | 308 |
| C56 no. 670 | 7 | 0.79 | 313 |
| C56 no. 799 | 7 | 0.72 | 338 |
| C56 no. 395 | 8 | 0.75 | 340 |
| C56 no. 697 | 8 | 0.78 | 363 |
| C56 no. 376 | 8 | 0.74 | 376 |
| C56 no. 536 | 8 | 0.75 | 379 |
| C56 no. 510 | 8 | 0.85 | 381 |
| C56 no. 728 | 7 | 0.71 | 393 |
| C56 no. 355 | 8 | 0.71 | 398 |
| C56 no. 515 | 8 | 0.78 | 404 |
| C56 no. 221 | 8 | 0.66 | 409 |
| C56 no. 405 | 8 | 0.76 | 411 |
| C56 no. 550 | 9 | 0.80 | 415 |
| C56 no. 285 | 9 | 0.67 | 460 |
| C56 no. 496 | 8 | 0.72 | 460 |
| C56 no. 296 | 9 | 0.67 | 463 |
| C56 no. 710 | 8 | 0.68 | 475 |
| C56 no. 695 | 9 | 0.72 | 476 |
| C56 no. 219 | 8 | 0.65 | 479 |
| C56 no. 477 | 9 | 0.73 | 493 |
| C56 no. 653 | 9 | 0.68 | 497 |
| C56 no. 183 | 11 | 0.77 | 553 |
| C56 no. 425 | 9 | 0.67 | 558 |
| C56 no. 223 | 10 | 0.63 | 604 |
| C56 no. 304 | 11 | 0.65 | 680 |
| C56 no. 41 | 12 | 0.56 | 788 |

* * *

# C60 fullerenes with a closed shell (from a machine-learned potential, ±4 kcal/mol)

cage	pairs of pentagons that share an edge	roundness (shortest over longest axis)	energy above the lowest C60 cage with a closed shell (kcal/mol)
C60 no. 736	7	0.70	160.0
C60 no. 1318	7	0.73	160.0
C60 no. 920	8	0.68	181.5
C60 no. 460	9	0.60	215.4

* * *

# Isomers of C60 with a closed shell (machine-learned potential, ±4 kcal/mol)

| cage | pairs of pentagons that share an edge | roundness (shortest over longest axis) | energy above the lowest C60 cage with a closed shell (kcal/mol) |
| --- | --- | --- | --- |
| C60 no. 1587 | 5 | 0.76 | 115.2 |
| C60 no. 1618 | 6 | 0.74 | 123.8 |
| C60 no. 1758 | 6 | 0.86 | 125.0 |
| C60 no. 1326 | 6 | 0.81 | 130.2 |
| C60 no. 1675 | 6 | 0.89 | 134.6 |
| C60 no. 1654 | 6 | 0.86 | 140.4 |
| C60 no. 850 | 7 | 0.83 | 151.6 |
| C60 no. 791 | 7 | 0.76 | 152.3 |
| C60 no. 1292 | 7 | 0.75 | 162.7 |
| C60 no. 565 | 8 | 0.73 | 172.6 |
| C60 no. 901 | 8 | 0.75 | 176.6 |
| C60 no. 1158 | 8 | 0.69 | 188.6 |
| C60 no. 1234 | 8 | 0.67 | 193.4 |
| C60 no. 359 | 9 | 0.64 | 201.4 |
| C60 no. 1124 | 8 | 0.62 | 211.0 |
| C60 no. 466 | 10 | 0.62 | 218.3 |
| C60 no. 362 | 9 | 0.60 | 218.8 |
| C60 no. 226 | 10 | 0.63 | 224.1 |
| C60 no. 175 | 10 | 0.61 | 231.6 |
| C60 no. 30 | 13 | 0.53 | 303.8 |